## Bond dissociation enthalpy by substituent (calculated, isolated molecules, 298.15 K, from a machine-learned potential, ±0.4 kcal/mol)

substituent	molecule	product	bond dissociation enthalpy (kcal/mol)
carbamoyl	N#CC(C[SiH3])C(N)=O	N#CC([CH][SiH3])C(N)=O + [H]	98.7
dimethylamino	CN(C)C(C#N)C[SiH3]	CN(C)C(C#N)[CH][SiH3] + [H]	98.8
chloro	N#CC(Cl)C[SiH3]	N#CC(Cl)[CH][SiH3] + [H]	98.8
allyl	C=CCC(C#N)C[SiH3]	C=CCC(C#N)[CH][SiH3] + [H]	99.0
H	N#CCC[SiH3]	N#CC[CH][SiH3] + [H]	99.0
acetoxy	CC(=O)OC(C#N)C[SiH3]	CC(=O)OC(C#N)[CH][SiH3] + [H]	99.3